Conformers, calculated (gas phase, atoms numbered as in the SMILES, hydrogens last, ±0.4 kJ/mol)

**NCCC(=O)SCCCO**

conformer: shape | energy above the lowest (kJ/mol)
1: H11-N1-C2-C3 -73°; N1-C2-C3-C4 67°; C2-C3-C4-O5 1°; C3-C4-S6-C7 179°; C4-S6-C7-C8 -79° | 0.0
2: H11-N1-C2-C3 74°; N1-C2-C3-C4 -65°; C2-C3-C4-O5 -9°; C3-C4-S6-C7 177°; C4-S6-C7-C8 -78° | 1.6
3: H11-N1-C2-C3 -169°; N1-C2-C3-C4 -67°; C2-C3-C4-O5 -2°; C3-C4-S6-C7 -179°; C4-S6-C7-C8 82° | 5.2
4: H11-N1-C2-C3 169°; N1-C2-C3-C4 67°; C2-C3-C4-O5 -1°; C3-C4-S6-C7 178°; C4-S6-C7-C8 -80° | 5.5
5: H11-N1-C2-C3 -73°; N1-C2-C3-C4 68°; C2-C3-C4-O5 -1°; C3-C4-S6-C7 179°; C4-S6-C7-C8 -179° | 6.8

**NCCC(=O)SCCF**

1: H10-N1-C2-C3 -169°; N1-C2-C3-C4 -65°; C2-C3-C4-O5 -6°; C3-C4-S6-C7 179°; C4-S6-C7-C8 -81° | 0.0
2: H10-N1-C2-C3 -66°; N1-C2-C3-C4 -67°; C2-C3-C4-O5 70°; C3-C4-S6-C7 175°; C4-S6-C7-C8 82° | 4.1
3: H10-N1-C2-C3 -63°; N1-C2-C3-C4 -70°; C2-C3-C4-O5 32°; C3-C4-S6-C7 -178°; C4-S6-C7-C8 -82° | 4.9
4: H10-N1-C2-C3 -59°; N1-C2-C3-C4 -178°; C2-C3-C4-O5 69°; C3-C4-S6-C7 176°; C4-S6-C7-C8 -82° | 6.1
5: H10-N1-C2-C3 173°; N1-C2-C3-C4 -177°; C2-C3-C4-O5 5°; C3-C4-S6-C7 -179°; C4-S6-C7-C8 -83° | 6.4

19
NCCC(=O)SCCF conformer 1, 0.0 kJ/mol
N 0.02 -0.36 3.07
C -1.10 0.29 2.39
C -1.36 -0.39 1.06
C -0.22 -0.21 0.09
O 0.75 0.48 0.30
S -0.43 -1.12 -1.42
C 1.08 -0.63 -2.27
C 0.92 0.73 -2.91
F 2.08 1.03 -3.62
H 0.09 -0.04 4.02
H 0.88 -0.10 2.61
H -1.99 0.17 3.01
H -0.95 1.36 2.23
H -1.53 -1.46 1.20
H -2.26 0.02 0.59
H 1.89 -0.62 -1.55
H 1.28 -1.39 -3.03
H 0.09 0.73 -3.62
H 0.77 1.50 -2.16

19
NCCC(=O)SCCF conformer 2, 4.1 kJ/mol
N 3.04 -0.22 -0.84
C 1.94 -0.85 -1.55
C 0.65 -0.02 -1.68
C 0.02 0.17 -0.32
O 0.50 0.87 0.54
S -1.44 -0.80 -0.08
C -1.75 -0.40 1.65
C -2.47 0.91 1.84
F -3.74 0.83 1.31
H 3.36 0.59 -1.36
H 2.71 0.14 0.05
H 2.28 -1.11 -2.55
H 1.70 -1.79 -1.04
H -0.05 -0.53 -2.34
H 0.88 0.96 -2.09
H -0.79 -0.37 2.16
H -2.35 -1.22 2.06
H -2.56 1.14 2.90
H -1.94 1.72 1.34

19
NCCC(=O)SCCF conformer 3, 4.9 kJ/mol
N 1.29 -0.73 2.85
C 1.68 -1.23 1.54
C 1.73 -0.19 0.41
C 0.36 0.29 0.01
O -0.58 0.38 0.77
S 0.24 0.72 -1.71
C -1.47 1.28 -1.74
C -2.46 0.15 -1.86
F -2.32 -0.47 -3.09
H 1.96 -0.05 3.19
H 0.40 -0.25 2.77
H 2.67 -1.68 1.63
H 0.99 -2.02 1.26
H 2.23 -0.60 -0.47
H 2.30 0.68 0.73
H -1.66 1.83 -0.82
H -1.56 1.95 -2.59
H -2.30 -0.60 -1.08
H -3.48 0.53 -1.80

19
NCCC(=O)SCCF conformer 4, 6.1 kJ/mol
N 2.75 -0.52 -2.30
C 1.86 -0.36 -1.16
C 0.74 0.68 -1.36
C -0.09 0.78 -0.10
O 0.33 1.26 0.93
S -1.71 0.07 -0.26
C -2.29 0.30 1.43
C -1.78 -0.81 2.32
F -2.28 -0.62 3.60
H 2.23 -0.81 -3.12
H 3.20 0.35 -2.53
H 2.45 -0.07 -0.30
H 1.41 -1.33 -0.94
H 1.18 1.66 -1.55
H 0.11 0.40 -2.20
H -1.94 1.27 1.78
H -3.38 0.29 1.39
H -0.69 -0.78 2.38
H -2.11 -1.78 1.97

**NCCC(=O)SC[SiH3]**

1: H9-N1-C2-C3 169°; N1-C2-C3-C4 66°; C2-C3-C4-O5 3°; C3-C4-S6-C7 -178°; C4-S6-C7-Si8 82° | 0.0
2: H9-N1-C2-C3 -75°; N1-C2-C3-C4 65°; C2-C3-C4-O5 7°; C3-C4-S6-C7 179°; C4-S6-C7-Si8 -83° | 0.0
3: H9-N1-C2-C3 74°; N1-C2-C3-C4 -67°; C2-C3-C4-O5 -1°; C3-C4-S6-C7 180°; C4-S6-C7-Si8 -179° | 1.5
4: H9-N1-C2-C3 62°; N1-C2-C3-C4 65°; C2-C3-C4-O5 -77°; C3-C4-S6-C7 -172°; C4-S6-C7-Si8 83° | 1.7
5: H9-N1-C2-C3 -64°; N1-C2-C3-C4 -67°; C2-C3-C4-O5 68°; C3-C4-S6-C7 178°; C4-S6-C7-Si8 84° | 3.0

19
NCCC(=O)SC[SiH3] conformer 1, 0.0 kJ/mol
N 0.76 1.95 -2.36
C 0.85 0.49 -2.46
C 1.36 -0.10 -1.16
C 0.38 0.09 -0.03
O -0.72 0.59 -0.15
S 0.98 -0.50 1.54
C -0.48 -0.15 2.55
Si -1.76 -1.51 2.38
H 0.60 2.35 -3.27
H -0.04 2.19 -1.78
H -0.09 0.01 -2.73
H 1.57 0.25 -3.25
H 2.30 0.37 -0.87
H 1.54 -1.17 -1.26
H -0.12 -0.08 3.58
H -0.87 0.82 2.25
H -3.00 -1.13 3.09
H -2.06 -1.74 0.95
H -1.22 -2.75 2.97

19
NCCC(=O)SC[SiH3] conformer 2, 0.0 kJ/mol
N -0.86 -1.99 1.78
C 0.58 -1.80 1.90
C 1.16 -1.36 0.57
C 0.66 0.00 0.15
O -0.01 0.72 0.85
S 1.19 0.47 -1.48
C 0.38 2.09 -1.58
Si -1.41 1.89 -2.11
H -1.31 -1.08 1.74
H -1.22 -2.46 2.60
H 1.03 -2.76 2.17
H 0.87 -1.08 2.67
H 0.90 -2.08 -0.21
H 2.25 -1.31 0.62
H 0.47 2.57 -0.61
H 0.95 2.66 -2.31
H -2.10 3.20 -2.07
H -1.44 1.38 -3.49
H -2.10 0.94 -1.22

19
NCCC(=O)SC[SiH3] conformer 3, 1.5 kJ/mol
N 0.15 3.28 -0.61
C -0.23 2.40 -1.71
C -0.93 1.16 -1.18
C -0.01 0.28 -0.37
O 1.16 0.51 -0.17
S -0.82 -1.16 0.30
C 0.57 -1.91 1.15
Si 0.05 -3.52 1.97
H 0.93 2.87 -0.11
H 0.45 4.17 -0.96
H -0.92 2.93 -2.36
H 0.62 2.09 -2.33
H -1.77 1.45 -0.55
H -1.33 0.56 -2.00
H 0.94 -1.21 1.90
H 1.37 -2.09 0.44
H -1.01 -3.26 2.96
H 1.23 -4.09 2.65
H -0.45 -4.46 0.96

19
NCCC(=O)SC[SiH3] conformer 4, 1.7 kJ/mol
N -2.27 -1.39 -0.73
C -2.32 -0.11 -0.05
C -1.54 -0.02 1.28
C -0.07 -0.17 1.01
O 0.47 -1.24 0.77
S 0.81 1.37 0.97
C 2.41 0.77 0.39
Si 2.41 0.62 -1.48
H -2.68 -2.11 -0.15
H -1.30 -1.67 -0.88
H -3.37 0.12 0.16
H -1.95 0.66 -0.73
H -1.85 -0.82 1.95
H -1.73 0.94 1.76
H 3.15 1.50 0.74
H 2.60 -0.18 0.88
H 2.30 1.96 -2.06
H 3.67 -0.01 -1.94
H 1.26 -0.20 -1.90

**NCCC(=O)SCc1cccs1**

1: H13-N1-C2-C3 -168°; N1-C2-C3-C4 -64°; C2-C3-C4-O5 -12°; C3-C4-S6-C7 177°; C4-S6-C7-C8 -88° | 0.0
2: H13-N1-C2-C3 55°; N1-C2-C3-C4 60°; C2-C3-C4-O5 61°; C3-C4-S6-C7 170°; C4-S6-C7-C8 -80° | 1.1
3: H13-N1-C2-C3 -169°; N1-C2-C3-C4 -66°; C2-C3-C4-O5 -1°; C3-C4-S6-C7 -179°; C4-S6-C7-C8 -176° | 4.9
4: H13-N1-C2-C3 -62°; N1-C2-C3-C4 63°; C2-C3-C4-O5 16°; C3-C4-S6-C7 -177°; C4-S6-C7-C8 161° | 7.1
5: H13-N1-C2-C3 -64°; N1-C2-C3-C4 -65°; C2-C3-C4-O5 76°; C3-C4-S6-C7 176°; C4-S6-C7-C8 180° | 7.7